# Calculated geometry (gas phase, Å, at the energy minimum)

43
C17H20NO4P
C 0.418 1.315 2.243
C -0.181 -1.083 1.688
C -1.731 0.861 1.241
H -1.294 4.196 1.625
C -1.926 -2.099 -3.223
C 0.807 -1.458 2.794
O -1.660 1.301 -2.298
O 0.179 2.034 -1.232
H 1.538 1.089 4.010
H -2.976 2.552 0.808
C -1.084 3.136 1.656
H -0.488 2.445 -0.655
H 0.840 3.390 2.564
H 2.510 1.527 2.627
H 1.056 0.257 -0.189
H 0.306 -1.344 3.760
H 2.096 -1.841 -4.446
C -0.464 1.341 -2.180
H -2.465 0.148 0.889
H -1.532 -2.329 -0.375
H -1.807 -2.329 -4.281
N 1.365 1.202 -3.753
C 2.054 -0.584 2.766
C 1.687 0.885 2.945
C -2.025 2.217 1.197
C -0.508 0.392 1.735
H 2.572 -0.725 1.820
H -2.341 -1.097 -3.117
C 0.334 -1.499 0.284
H -2.613 -2.827 -2.792
H 2.737 -0.883 3.562
O 1.372 -0.655 -0.190
C 0.483 0.566 -3.028
C 0.573 -0.856 -3.151
C -0.794 -1.606 -0.736
H 0.803 -2.481 0.385
C 0.118 2.679 2.181
H -1.106 -1.643 1.850
O 2.076 0.212 -4.415
C 1.602 -0.981 -4.029
H -1.316 -0.654 -0.844
H 1.077 -2.511 2.697
P -0.293 -2.259 -2.391

Structure: C[P@](C[C@@H](O)[C@H]1CCCc2ccccc21)c1conc1C(=O)O

43
C17H20NO4P
C 1.351 1.581 -1.660
C 1.993 -1.989 -1.945
C -1.070 -0.275 -3.748
C -1.445 -0.772 1.536
H 1.915 2.496 1.759
C 1.770 0.152 -1.758
H -1.614 1.248 3.518
H -0.441 -0.522 -4.602
H 3.142 -1.603 1.641
C 1.673 1.443 1.696
C -1.938 1.541 2.516
H -0.348 2.993 2.236
H 3.173 1.934 -1.346
H -0.908 0.759 -3.456
C 2.362 -0.854 1.633
C -0.752 2.106 1.747
C -0.002 -0.295 1.564
H -2.582 -0.349 -1.434
H 0.777 -2.290 1.547
C -2.485 0.340 1.763
H -2.109 -0.414 -4.044
C -1.612 -0.621 -1.010
C 1.032 -1.241 1.579
H -3.347 -0.087 2.278
H -2.882 -1.751 0.319
H -1.078 2.415 0.748
O -1.079 -2.723 0.198
H 3.723 0.810 1.730
C 1.020 -1.043 -2.012
H 1.969 -3.059 -2.052
H -2.848 0.700 0.797
C -1.817 -1.505 0.241
C 0.329 1.063 1.641
H -1.105 0.312 -0.767
N 3.044 -0.095 -1.580
P -0.711 -1.450 -2.387
H -1.290 -3.169 -0.628
O 2.351 2.439 -1.441
C 2.688 0.498 1.685
H -1.546 -1.513 2.334
O 0.214 1.950 -1.776
O 3.199 -1.453 -1.692
H -2.717 2.294 2.631

Structure: C[P@](C[C@@H](O)[C@@H]1CCCc2ccccc21)c1conc1C(=O)O

33
C13H14N3OPS
C -2.090 0.923 2.890
C 1.733 0.229 -1.273
C -1.452 3.236 3.149
H -2.963 -0.915 3.634
C -1.471 1.532 1.785
H 3.768 -1.744 -0.136
P 1.486 -0.952 0.071
H -1.100 -0.356 -1.492
H 0.286 1.631 -0.652
C 2.601 0.251 -2.352
C 0.035 -1.922 -0.566
S -2.221 2.062 4.177
H 0.971 3.120 -2.566
C -1.594 -0.383 0.566
H 2.653 -3.050 0.277
H -2.508 -2.098 1.477
H 0.272 -2.368 -1.534
C 2.401 1.473 -3.043
H 2.748 -2.472 -1.397
H -3.033 -1.531 -1.364
H -1.275 4.233 3.523
O -2.262 -2.031 -1.085
C -2.484 -0.411 2.807
C 2.790 -2.170 -0.350
H 2.918 1.811 -3.924
N -1.227 0.893 0.637
N 1.033 1.413 -1.299
N -1.118 2.856 1.960
H 3.308 -0.520 -2.605
H -0.151 -2.730 0.148
C -2.229 -1.065 1.618
C -1.243 -1.110 -0.714
C 1.419 2.163 -2.369

Structure: C[P@](C[C@@H](O)c1ccc2scnc2n1)c1ccc[nH]1

49
C15H25BrN3O4P
C 2.526 1.555 -1.542
H 1.074 -1.853 -1.425
H -2.802 -1.739 -0.344
H -0.783 -1.394 0.029
H 2.849 -2.898 -2.673
C 0.132 1.715 0.698
C -1.525 2.516 2.407
N -3.770 0.236 2.216
H 3.498 1.407 -2.011
H -4.663 -0.244 2.266
H -3.260 -0.044 -0.542
O -3.547 2.188 0.357
H 4.362 -1.609 -4.756
C 1.880 -1.206 -1.774
H -1.091 0.045 2.577
H 0.795 1.683 1.569
C -2.800 -0.622 1.516
N 6.011 0.009 -2.587
H 3.585 -2.076 -0.099
C -3.334 -0.907 0.112
P 2.113 0.112 -0.487
N 5.784 -0.336 -3.768
Br -4.214 -2.985 2.463
H 1.770 1.719 -2.310
H 0.373 -1.128 1.320
H -2.542 2.480 2.792
H -1.878 -2.587 1.755
H 2.594 2.444 -0.917
H 0.307 2.641 0.156
O -1.836 2.512 -1.000
H 1.572 -0.765 -2.726
C -2.582 -1.940 2.269
H -1.308 3.552 2.147
C -1.319 1.615 1.184
H -2.239 -1.757 3.284
C 4.708 -1.191 -3.829
C 0.340 0.468 -0.152
H -0.187 0.609 -1.100
C -2.247 2.124 0.065
O 3.468 -2.756 -0.773
C -0.351 -0.629 0.671
C -1.426 0.089 1.534
H -4.384 -1.192 0.171
H -3.737 1.634 1.156
H -3.471 0.390 3.173
O 5.030 -0.638 -1.746
C 3.105 -2.106 -1.969
H -0.841 2.216 3.201
C 4.262 -1.357 -2.560

Structure: C[P@](C[C@H](O)c1cnno1)[C@H]1C[C@H]([C@](C)(N)CBr)[C@](C)(C(=O)O)C1

49
C15H25BrN3O4P
N -3.918 -4.513 -1.969
H 0.653 4.848 1.427
P -0.157 -1.734 -1.307
C 2.579 1.209 1.556
H 1.365 -1.151 1.675
O -0.877 1.494 2.789
H 2.991 0.537 2.305
N 0.532 3.844 1.491
H -0.369 3.686 1.926
H 2.716 3.218 -0.045
C 0.783 0.896 -0.932
H 2.818 2.227 1.852
H 1.730 1.238 -1.342
C 0.735 -0.455 1.122
C 0.044 -3.225 -0.225
C -2.595 -4.628 -2.333
H -0.303 -0.654 1.393
H -1.982 -0.146 -1.235
C -0.392 -4.510 -0.934
H -2.578 -1.796 -1.306
Br -0.698 5.651 -0.981
O 1.069 1.300 3.870
H -0.162 -5.366 -0.297
H 1.108 -3.322 -0.001
H 0.346 -3.869 -2.597
N -4.032 -4.343 -0.737
H -0.616 3.289 -1.702
H -2.007 -1.144 0.235
H -2.285 -4.790 -3.346
H -0.495 -3.114 0.718
H -1.577 3.479 -0.216
H 1.859 3.422 -1.580
C -1.867 -4.511 -1.196
H 1.974 4.762 -0.453
C 0.554 3.266 0.149
H 3.051 0.991 0.598
H -1.150 1.577 3.712
C -0.638 3.724 -0.706
C -1.834 -1.152 -0.841
H 0.048 0.972 -1.735
O -2.697 -4.333 -0.171
H -0.694 1.561 0.451
O 0.311 -4.718 -2.137
C 0.375 1.734 0.289
C 0.934 -0.553 -0.401
C 1.859 3.682 -0.522
H 1.947 -0.904 -0.607
C 1.069 1.015 1.472
C 0.470 1.309 2.829

Structure: C[P@](C[C@H](O)c1cnno1)[C@H]1C[C@H]([C@](C)(N)CBr)[C@@](C)(C(=O)O)C1

49
C15H25BrN3O4P
H 0.188 2.853 -2.535
N -1.506 3.613 0.312
H -2.720 3.558 2.754
C 2.626 -1.904 -0.328
C -1.447 1.147 0.645
H -1.054 2.969 2.756
H -1.644 4.453 0.859
C -2.076 2.722 2.476
C -1.124 1.764 -1.790
C 2.276 -3.158 0.471
H 4.034 0.739 -0.624
H 3.686 -1.949 -0.588
C -1.365 0.613 -0.831
H 0.098 1.161 2.204
H -2.462 -0.575 -2.261
N 2.146 -5.810 -2.011
H -4.090 3.432 0.847
C 2.479 -4.388 -0.343
H 4.070 -5.656 0.508
C -2.167 2.477 0.972
H -0.519 -1.388 -0.943
C -3.637 2.491 0.545
C -2.624 -0.128 -1.280
N 3.059 -6.272 -1.295
H 0.526 -0.158 -1.618
H 0.139 -1.007 1.235
H -2.844 -0.925 -0.571
C 3.325 -5.439 -0.230
H 3.152 -2.437 2.034
C 2.957 0.868 -0.517
H -3.493 0.518 -1.351
H -3.747 2.361 -0.526
P 2.356 -0.379 0.682
H -2.397 1.848 3.041
C 0.006 1.111 1.121
H 2.050 -1.877 -1.255
H 2.775 1.868 -0.129
O 1.721 -4.555 -1.424
H 0.544 1.957 0.691
H -1.895 3.786 -0.607
H 1.216 -3.123 0.757
O -1.999 2.384 -2.347
H -1.992 0.367 1.187
C 0.520 -0.221 0.574
H 2.487 0.780 -1.496
Br -4.738 1.111 1.380
O 0.174 2.071 -1.967
O 3.092 -3.303 1.615
C -0.158 -0.370 -0.800

Structure: C[P@](C[C@H](O)c1cnno1)[C@H]1C[C@@H]([C@@](C)(N)CBr)[C@@](C)(C(=O)O)C1